Bond lengths and angles, calculated (gas phase, atoms numbered as in the SMILES, hydrogens last)

**C[C@H]1CCNC[C@H]1/N=C\[C@]12CCNC[C@@H]1CNCN2**

| bond | length (Å) |
| --- | --- |
| C1-C2 | 1.526 |
| C2-C3 | 1.532 |
| C3-C4 | 1.527 |
| C4-N5 | 1.460 |
| N5-C6 | 1.457 |
| C6-C7 | 1.532 |
| C7-N8 | 1.452 |
| N8=C9 | 1.271 |
| C9-C10 | 1.534 |
| C10-C11 | 1.542 |
| C11-C12 | 1.542 |
| C12-N13 | 1.456 |
| N13-C14 | 1.463 |
| C14-C15 | 1.538 |
| C15-C16 | 1.527 |
| C16-N17 | 1.459 |
| N17-C18 | 1.454 |
| C18-N19 | 1.461 |
| C7-C2 | 1.537 |
| C15-C10 | 1.541 |
| N19-C10 | 1.472 |

| angle | value (degrees) |
| --- | --- |
| C1-C2-C3 | 112.0 |
| C1-C2-C7 | 113.7 |
| C3-C2-C7 | 108.0 |
| C2-C3-C4 | 111.8 |
| C3-C4-N5 | 113.5 |
| C4-N5-C6 | 111.7 |
| N5-C6-C7 | 113.0 |
| C6-C7-N8 | 108.2 |
| C6-C7-C2 | 111.0 |
| N8-C7-C2 | 110.0 |
| C7-N8-C9 | 122.2 |
| N8-C9-C10 | 130.3 |
| C9-C10-C11 | 110.7 |
| C9-C10-C15 | 109.1 |

**C[C@H]1CCNC[C@H]1/N=C\[C@@]12CCNC[C@H]1CNCN2**

| bond | length (Å) |
| --- | --- |
| C1-C2 | 1.520 |
| C2-C3 | 1.524 |
| C3-C4 | 1.536 |
| C4-N5 | 1.466 |
| N5-C6 | 1.454 |
| C6-C7 | 1.542 |
| C7-N8 | 1.458 |
| N8=C9 | 1.270 |
| C9-C10 | 1.536 |
| C10-C11 | 1.530 |
| C11-C12 | 1.530 |
| C12-N13 | 1.461 |
| N13-C14 | 1.460 |
| C14-C15 | 1.527 |
| C15-C16 | 1.526 |
| C16-N17 | 1.461 |
| N17-C18 | 1.456 |
| C18-N19 | 1.462 |
| C7-C2 | 1.542 |
| C15-C10 | 1.546 |
| N19-C10 | 1.470 |

| angle | value (degrees) |
| --- | --- |
| C1-C2-C3 | 112.6 |
| C1-C2-C7 | 112.4 |
| C3-C2-C7 | 108.9 |
| C2-C3-C4 | 110.4 |
| C3-C4-N5 | 109.5 |
| C4-N5-C6 | 110.9 |
| N5-C6-C7 | 109.5 |
| C6-C7-N8 | 106.5 |
| C6-C7-C2 | 109.2 |
| N8-C7-C2 | 109.4 |
| C7-N8-C9 | 123.1 |
| N8-C9-C10 | 130.8 |
| C9-C10-C11 | 110.9 |
| C9-C10-C15 | 109.7 |

**C[C@H]1CCNC[C@@H]1NS(=O)(=O)c1cc[nH]c1**

| bond | length (Å) |
| --- | --- |
| C1-C2 | 1.520 |
| C2-C3 | 1.528 |
| C3-C4 | 1.523 |
| C4-N5 | 1.460 |
| N5-C6 | 1.454 |
| C6-C7 | 1.532 |
| C7-N8 | 1.465 |
| N8-S9 | 1.631 |
| S9=O10 | 1.427 |
| S9=O11 | 1.426 |
| S9-C12 | 1.736 |
| C12:C13 | 1.423 |
| C13:C14 | 1.370 |
| C14:N15 | 1.373 |
| N15:C16 | 1.362 |
| C7-C2 | 1.529 |
| C16:C12 | 1.375 |

| angle | value (degrees) |
| --- | --- |
| C1-C2-C3 | 111.5 |
| C1-C2-C7 | 111.9 |
| C3-C2-C7 | 109.1 |
| C2-C3-C4 | 111.8 |
| C3-C4-N5 | 113.4 |
| C4-N5-C6 | 111.6 |
| N5-C6-C7 | 114.4 |
| C6-C7-N8 | 110.5 |
| C6-C7-C2 | 111.3 |
| N8-C7-C2 | 110.7 |
| C7-N8-S9 | 120.4 |
| N8-S9-O10 | 106.9 |
| N8-S9-O11 | 105.2 |
| N8-S9-C12 | 106.8 |